Electron affinities of radicals (calculated, gas phase, 298.15 K, ±0.02 eV)

| radical | anion | electron affinity (eV) |
| --- | --- | --- |
| O=C[C]1CCCC(C(F)(F)F)C1 | O=C[C-]1CCCC(C(F)(F)F)C1 | 1.947 |
| O=C[C]1CCCC(C=O)C1 | O=C[C-]1CCCC(C=O)C1 | 1.950 |